# Electron affinities of radicals (computed, gas phase, 298.15 K, ±0.02 eV)

radical                anion                   electron affinity (eV)
CCC1CO[C](C(C)=O)C1    CCC1CO[C-](C(C)=O)C1    1.061
[CH2]C(=O)C1CC(CC)CO1  [CH2-]C(=O)C1CC(CC)CO1  1.976
CCC1CO[C](C(N)=O)C1    CCC1CO[C-](C(N)=O)C1    0.878
CCC1COC(C([NH])=O)C1   CCC1COC(C([NH-])=O)C1   2.995